## Bond dissociation enthalpy by substituent, calculated (gas phase, 298.15 K, ±0.02 eV)

substituent: molecule | product | bond dissociation enthalpy (eV)
ethyl: C=CC(CC)OC(=O)CCC | C=[C]C(CC)OC(=O)CCC + [H] | 4.743
cyclobutyl: C=CC(OC(=O)CCC)C1CCC1 | C=[C]C(OC(=O)CCC)C1CCC1 + [H] | 4.745
methoxymethyl: C=CC(COC)OC(=O)CCC | C=[C]C(COC)OC(=O)CCC + [H] | 4.749
H: C=CCOC(=O)CCC | C=[C]COC(=O)CCC + [H] | 4.750
hydroxymethyl: C=CC(CO)OC(=O)CCC | C=[C]C(CO)OC(=O)CCC + [H] | 4.752
acetyl: C=CC(OC(=O)CCC)C(C)=O | C=[C]C(OC(=O)CCC)C(C)=O + [H] | 4.803
trifluoromethyl: C=CC(OC(=O)CCC)C(F)(F)F | C=[C]C(OC(=O)CCC)C(F)(F)F + [H] | 4.806